# Computed conformers (isolated molecules, atoms numbered as in the SMILES, hydrogens last, machine-learned potential, ±0.4 kJ/mol)

## C=C(CCl)CO/C=C/c1ccc(Cl)cc1

{"conformer": "1", "shape": "C1-C2-C3-Cl4 -117°; C1-C2-C5-O6 -126°; C2-C5-O6-C7 -179°; C5-O6-C7-C8 0°; C7-C8-C9-C10 -156°", "energy_above_the_lowest_kj_per_mol": 0.0}
{"conformer": "2", "shape": "C1-C2-C3-Cl4 -111°; C1-C2-C5-O6 9°; C2-C5-O6-C7 81°; C5-O6-C7-C8 -5°; C7-C8-C9-C10 159°", "energy_above_the_lowest_kj_per_mol": 1.0}
{"conformer": "3", "shape": "C1-C2-C3-Cl4 -115°; C1-C2-C5-O6 -139°; C2-C5-O6-C7 76°; C5-O6-C7-C8 -2°; C7-C8-C9-C10 157°", "energy_above_the_lowest_kj_per_mol": 2.1}
{"conformer": "4", "shape": "C1-C2-C3-Cl4 -116°; C1-C2-C5-O6 -124°; C2-C5-O6-C7 69°; C5-O6-C7-C8 -170°; C7-C8-C9-C10 167°", "energy_above_the_lowest_kj_per_mol": 4.7}
{"conformer": "5", "shape": "C1-C2-C3-Cl4 -2°; C1-C2-C5-O6 -126°; C2-C5-O6-C7 -176°; C5-O6-C7-C8 -3°; C7-C8-C9-C10 -25°", "energy_above_the_lowest_kj_per_mol": 4.8}

## C=C(CCl)CO/C=C\c1ccc(Cl)cc1

{"conformer": "1", "shape": "C1-C2-C3-Cl4 116°; C1-C2-C5-O6 121°; C2-C5-O6-C7 98°; C5-O6-C7-C8 -168°; C7-C8-C9-C10 177°", "energy_above_the_lowest_kj_per_mol": 0.0}
{"conformer": "2", "shape": "C1-C2-C3-Cl4 -116°; C1-C2-C5-O6 -122°; C2-C5-O6-C7 -165°; C5-O6-C7-C8 -173°; C7-C8-C9-C10 -178°", "energy_above_the_lowest_kj_per_mol": 0.9}
{"conformer": "3", "shape": "C1-C2-C3-Cl4 -119°; C1-C2-C5-O6 -4°; C2-C5-O6-C7 -82°; C5-O6-C7-C8 156°; C7-C8-C9-C10 -173°", "energy_above_the_lowest_kj_per_mol": 1.8}
{"conformer": "4", "shape": "C1-C2-C3-Cl4 -1°; C1-C2-C5-O6 -128°; C2-C5-O6-C7 67°; C5-O6-C7-C8 -159°; C7-C8-C9-C10 -10°", "energy_above_the_lowest_kj_per_mol": 2.7}

## O=C(O)[C@H](S)CC(F)F

{"conformer": "1", "shape": "O1-C2-O3-H10 -3°; O1-C2-C4-S5 96°; C2-C4-S5-H12 -65°; C2-C4-C6-C7 -61°; C4-C6-C7-F8 -173°", "energy_above_the_lowest_kj_per_mol": 0.0}
{"conformer": "2", "shape": "O1-C2-O3-H10 -2°; O1-C2-C4-S5 86°; C2-C4-S5-H12 -59°; C2-C4-C6-C7 -176°; C4-C6-C7-F8 178°", "energy_above_the_lowest_kj_per_mol": 0.5}
{"conformer": "3", "shape": "O1-C2-O3-H10 -2°; O1-C2-C4-S5 106°; C2-C4-S5-H12 70°; C2-C4-C6-C7 -171°; C4-C6-C7-F8 178°", "energy_above_the_lowest_kj_per_mol": 3.4}
{"conformer": "4", "shape": "O1-C2-O3-H10 -1°; O1-C2-C4-S5 94°; C2-C4-S5-H12 62°; C2-C4-C6-C7 -84°; C4-C6-C7-F8 -66°", "energy_above_the_lowest_kj_per_mol": 6.0}
{"conformer": "5", "shape": "O1-C2-O3-H10 -1°; O1-C2-C4-S5 -102°; C2-C4-S5-H12 -66°; C2-C4-C6-C7 -68°; C4-C6-C7-F8 58°", "energy_above_the_lowest_kj_per_mol": 6.9}

15
O=C(O)[C@H](S)CC(F)F conformer 1, 0.0 kJ/mol
O 1.3089 -0.9352 -1.1821
C 0.6900 0.0957 -1.2522
O 0.4422 0.7343 -2.4039
C 0.1166 0.8256 -0.0613
S 1.3051 2.1090 0.4382
C -0.2120 -0.1174 1.0845
C -1.2443 -1.1504 0.7114
F -1.5924 -1.8566 1.8161
F -2.3730 -0.5328 0.2576
H 0.8833 0.2331 -3.1014
H -0.7652 1.3792 -0.3789
H 2.2705 1.2526 0.7959
H -0.5983 0.4576 1.9243
H 0.6880 -0.6407 1.4040
H -0.9193 -1.8539 -0.0523

15
O=C(O)[C@H](S)CC(F)F conformer 2, 0.5 kJ/mol
O -1.7392 1.0015 1.3538
C -1.3097 -0.1100 1.1892
O -1.8866 -1.2121 1.6922
C -0.0543 -0.4296 0.4154
S 1.3505 -0.2864 1.5683
C 0.0656 0.4697 -0.8056
C 1.2488 0.1187 -1.6648
F 1.2657 0.9229 -2.7584
F 1.1261 -1.1635 -2.1125
H -2.6498 -0.9168 2.2053
H -0.0685 -1.4791 0.1284
H 1.1252 0.9990 1.8711
H 0.1452 1.5106 -0.4960
H -0.8281 0.3720 -1.4244
H 2.2093 0.2030 -1.1621

15
O=C(O)[C@H](S)CC(F)F conformer 3, 3.4 kJ/mol
O 1.7763 -0.1215 1.6883
C 1.5255 -0.5961 0.6142
O 2.3029 -1.5153 0.0104
C 0.3263 -0.2517 -0.2343
S 0.8761 0.7885 -1.6325
C -0.7047 0.5145 0.5784
C -2.0049 0.6866 -0.1594
F -2.8912 1.3323 0.6404
F -2.5373 -0.5358 -0.4423
H 3.0594 -1.6609 0.5922
H -0.1014 -1.1686 -0.6345
H 1.5347 -0.1770 -2.2809
H -0.3186 1.4950 0.8549
H -0.9150 -0.0261 1.5006
H -1.9281 1.2359 -1.0956

15
O=C(O)[C@H](S)CC(F)F conformer 4, 6.0 kJ/mol
O -0.6867 -0.1710 -2.0254
C -0.5740 0.6472 -1.1550
O -1.2574 1.8079 -1.1360
C 0.3647 0.5546 0.0263
S 1.9040 1.4344 -0.4044
C 0.7208 -0.8912 0.3427
C -0.3279 -1.5452 1.2042
F -0.3494 -0.9597 2.4342
F -1.5663 -1.3704 0.6718
H -1.8025 1.8168 -1.9328
H -0.0825 1.0451 0.8873
H 1.3390 2.6363 -0.5635
H 1.6622 -0.9397 0.8893
H 0.8246 -1.4526 -0.5842
H -0.1686 -2.6124 1.3455

## CS(=O)(=O)[C@H](N)C(=O)OCBr

{"conformer": "1", "shape": "C1-S2-C5-N6 -175°; S2-C5-N6-H16 -64°; S2-C5-C7-O8 -79°; C5-C7-O9-C10 -176°; C7-O9-C10-Br11 81°", "energy_above_the_lowest_kj_per_mol": 0.0}
{"conformer": "2", "shape": "C1-S2-C5-N6 62°; S2-C5-N6-H16 -78°; S2-C5-C7-O8 84°; C5-C7-O9-C10 177°; C7-O9-C10-Br11 85°", "energy_above_the_lowest_kj_per_mol": 0.8}
{"conformer": "3", "shape": "C1-S2-C5-N6 -64°; S2-C5-N6-H16 171°; S2-C5-C7-O8 96°; C5-C7-O9-C10 178°; C7-O9-C10-Br11 85°", "energy_above_the_lowest_kj_per_mol": 5.4}
{"conformer": "4", "shape": "C1-S2-C5-N6 -165°; S2-C5-N6-H16 51°; S2-C5-C7-O8 -74°; C5-C7-O9-C10 -175°; C7-O9-C10-Br11 -179°", "energy_above_the_lowest_kj_per_mol": 6.6}
{"conformer": "5", "shape": "C1-S2-C5-N6 59°; S2-C5-N6-H16 -76°; S2-C5-C7-O8 81°; C5-C7-O9-C10 176°; C7-O9-C10-Br11 174°", "energy_above_the_lowest_kj_per_mol": 9.2}

19
CS(=O)(=O)[C@H](N)C(=O)OCBr conformer 1, 0.0 kJ/mol
C -2.0449 -0.6605 -1.2535
S -0.5157 0.1238 -1.6452
O 0.4991 -0.8787 -1.7918
O -0.7445 1.0750 -2.6955
C -0.0666 1.1346 -0.1832
N 1.1135 1.8924 -0.4727
C 0.0706 0.2194 1.0088
O -0.8681 -0.2018 1.6292
O 1.3534 -0.0972 1.2601
C 1.5498 -1.0272 2.2984
Br 1.2816 -2.8406 1.6787
H -2.7882 0.1008 -1.0340
H -1.9031 -1.3312 -0.4123
H -2.3184 -1.2116 -2.1509
H -0.9183 1.7888 -0.0045
H 1.8998 1.2751 -0.6332
H 0.9672 2.4470 -1.3069
H 0.8492 -0.8656 3.1079
H 2.5836 -0.9426 2.6005

19
CS(=O)(=O)[C@H](N)C(=O)OCBr conformer 2, 0.8 kJ/mol
C -1.2145 -0.4376 -1.9664
S -1.0225 -1.3973 -0.4960
O -2.2972 -1.9716 -0.1723
O 0.1390 -2.2250 -0.6375
C -0.6944 -0.1862 0.8306
N -1.7580 0.7468 1.0409
C 0.5864 0.5481 0.5159
O 0.6399 1.5002 -0.2150
O 1.6414 -0.0166 1.1232
C 2.8931 0.5580 0.8305
Br 3.2505 2.0794 1.9715
H -2.0424 0.2538 -1.8448
H -0.2887 0.0847 -2.1847
H -1.4428 -1.1642 -2.7430
H -0.5537 -0.8395 1.6921
H -1.7547 1.4684 0.3330
H -2.6529 0.2771 1.0589
H 2.9338 0.9136 -0.1915
H 3.6376 -0.1921 1.0545

19
CS(=O)(=O)[C@H](N)C(=O)OCBr conformer 3, 5.4 kJ/mol
C -1.6178 2.1733 -1.1053
S -1.2883 0.4699 -0.7951
O -1.2514 -0.2252 -2.0467
O -2.1370 0.0125 0.2626
C 0.4182 0.5129 -0.1764
N 1.2454 1.0021 -1.2448
C 0.7690 -0.8859 0.3129
O 1.3573 -1.6961 -0.3427
O 0.3399 -1.0754 1.5770
C 0.5829 -2.3509 2.1125
Br 2.3596 -2.4587 2.8834
H -0.8619 2.5540 -1.7841
H -2.6039 2.1944 -1.5636
H -1.6256 2.7103 -0.1612
H 0.4135 1.1962 0.6719
H 2.1803 1.1868 -0.9072
H 1.3126 0.2900 -1.9630
H 0.5276 -3.1176 1.3499
H -0.1204 -2.4929 2.9201

19
CS(=O)(=O)[C@H](N)C(=O)OCBr conformer 4, 6.6 kJ/mol
C 1.1198 1.2745 -2.0067
S 0.3928 -0.2943 -1.6618
O 1.0651 -1.2913 -2.4450
O -1.0354 -0.1706 -1.7256
C 0.8363 -0.6718 0.0794
N 0.6073 -2.0546 0.3615
C 0.0432 0.2744 0.9497
O 0.3045 1.4446 1.0646
O -1.0032 -0.3255 1.5248
C -1.8380 0.5644 2.2562
Br -3.2503 -0.4788 3.0177
H 0.8374 1.5036 -3.0318
H 0.7210 2.0113 -1.3165
H 2.1990 1.1887 -1.9204
H 1.8918 -0.4188 0.1759
H 1.0513 -2.6279 -0.3449
H -0.3833 -2.2604 0.3692
H -1.2843 1.0315 3.0617
H -2.2748 1.3010 1.5920

## CS(=O)(=O)[C@H](N)C(=O)NCC1CC1

{"conformer": "1", "shape": "C1-S2-C5-N6 -179°; S2-C5-N6-H18 70°; S2-C5-C7-O8 -51°; C5-C7-N9-C10 175°; C7-N9-C10-C11 -93°", "energy_above_the_lowest_kj_per_mol": 0.0}
{"conformer": "2", "shape": "C1-S2-C5-N6 -178°; S2-C5-N6-H18 -48°; S2-C5-C7-O8 -52°; C5-C7-N9-C10 174°; C7-N9-C10-C11 -85°", "energy_above_the_lowest_kj_per_mol": 0.9}
{"conformer": "3", "shape": "C1-S2-C5-N6 -179°; S2-C5-N6-H18 70°; S2-C5-C7-O8 -52°; C5-C7-N9-C10 177°; C7-N9-C10-C11 -140°", "energy_above_the_lowest_kj_per_mol": 1.1}
{"conformer": "4", "shape": "C1-S2-C5-N6 -51°; S2-C5-N6-H18 -102°; S2-C5-C7-O8 122°; C5-C7-N9-C10 170°; C7-N9-C10-C11 -85°; hydrogen bond N9-H···O4 2.10 Å", "energy_above_the_lowest_kj_per_mol": 4.3}
{"conformer": "5", "shape": "C1-S2-C5-N6 -52°; S2-C5-N6-H18 144°; S2-C5-C7-O8 123°; C5-C7-N9-C10 174°; C7-N9-C10-C11 170°; hydrogen bond N9-H···O4 2.11 Å", "energy_above_the_lowest_kj_per_mol": 4.8}

## C=C/C=C(\C(=O)CCO)[Si](C)(C)C

{"conformer": "1", "shape": "C1-C2-C3-C4 -180°; C3-C4-C5-O6 -110°; C4-C5-C7-C8 -176°; C5-C7-C8-O9 61°; C7-C8-O9-H22 -70°; hydrogen bond O9-H···O6 2.22 Å", "energy_above_the_lowest_kj_per_mol": 0.0}
{"conformer": "2", "shape": "C1-C2-C3-C4 -178°; C3-C4-C5-O6 -149°; C4-C5-C7-C8 147°; C5-C7-C8-O9 69°; C7-C8-O9-H22 -58°; hydrogen bond O9-H···O6 2.05 Å", "energy_above_the_lowest_kj_per_mol": 3.3}
{"conformer": "3", "shape": "C1-C2-C3-C4 35°; C3-C4-C5-O6 -117°; C4-C5-C7-C8 179°; C5-C7-C8-O9 61°; C7-C8-O9-H22 -68°; hydrogen bond O9-H···O6 2.18 Å", "energy_above_the_lowest_kj_per_mol": 8.6}
{"conformer": "4", "shape": "C1-C2-C3-C4 -179°; C3-C4-C5-O6 -111°; C4-C5-C7-C8 -176°; C5-C7-C8-O9 -180°; C7-C8-O9-H22 179°", "energy_above_the_lowest_kj_per_mol": 12.3}
{"conformer": "5", "shape": "C1-C2-C3-C4 -178°; C3-C4-C5-O6 -107°; C4-C5-C7-C8 63°; C5-C7-C8-O9 52°; C7-C8-O9-H22 55°", "energy_above_the_lowest_kj_per_mol": 12.8}